Effects of one substituent, computed (isolated molecules, 298.15 K, from a machine-learned potential, ±0.5 kcal/mol):

Addition of hydrogen cyanide to the carbonyl group with C#N

substituent: molecule | product | reaction enthalpy (kcal/mol)
aminomethyl: NCCC(=O)C(O)CCl | N#CC(O)(CCN)C(O)CCl | -13.8
hydroxy: O=C(CO)C(O)CCl | N#CC(O)(CO)C(O)CCl | -12.8
methoxymethyl: COCCC(=O)C(O)CCl | COCCC(O)(C#N)C(O)CCl | -11.9
H: CC(=O)C(O)CCl | CC(O)(C#N)C(O)CCl | -10.9
methylsulfonyl: CS(=O)(=O)CC(=O)C(O)CCl | CS(=O)(=O)CC(O)(C#N)C(O)CCl | -10.8
chloromethyl: O=C(CCCl)C(O)CCl | N#CC(O)(CCCl)C(O)CCl | -10.5
methylthio: CSCC(=O)C(O)CCl | CSCC(O)(C#N)C(O)CCl | -10.3
dimethylphosphino: CP(C)CC(=O)C(O)CCl | CP(C)CC(O)(C#N)C(O)CCl | -9.3

Bond dissociation enthalpy

substituent: molecule | product | bond dissociation enthalpy (kcal/mol)
2-furyl: CP(C)CC(=O)Cc1ccco1 | CP(C)C[C]=O + [CH2]c1ccco1 | 68.3
4-chlorophenyl: CP(C)CC(=O)Cc1ccc(Cl)cc1 | CP(C)C[C]=O + [CH2]c1ccc(Cl)cc1 | 71.2
methylthio: CSCC(=O)CP(C)C | [CH2]SC + CP(C)C[C]=O | 76.6
acetyl: CC(=O)CC(=O)CP(C)C | [CH2]C(C)=O + CP(C)C[C]=O | 76.9
methoxycarbonyl: COC(=O)CC(=O)CP(C)C | [CH2]C(=O)OC + CP(C)C[C]=O | 78.8
H: CC(=O)CP(C)C | [CH3] + CP(C)C[C]=O | 84.1
hydroxymethyl: CP(C)CC(=O)CCO | CP(C)C[C]=O + [CH2]CO | 86.3

Deprotonation enthalpy

substituent: molecule | product | deprotonation enthalpy (kcal/mol)
nitro: CC(=O)COC(=O)C(O)[N+](=O)[O-] | CC(=O)[CH-]OC(=O)C(O)[N+](=O)[O-] | 337.4
fluoro: CC(=O)COC(=O)C(O)F | CC(=O)[CH-]OC(=O)C(O)F | 342.5
methoxy: COC(O)C(=O)OCC(C)=O | COC(O)C(=O)O[CH-]C(C)=O | 348.6
bromo: CC(=O)COC(=O)C(O)Br | CC(=O)[CH-]OC(=O)C(O)Br | 350.6
acetamido: CC(=O)COC(=O)C(O)NC(C)=O | CC(=O)[CH-]OC(=O)C(O)NC(C)=O | 351.5
tert-butyl: CC(=O)COC(=O)C(O)C(C)(C)C | CC(=O)[CH-]OC(=O)C(O)C(C)(C)C | 352.3
phenyl: CC(=O)COC(=O)C(O)c1ccccc1 | CC(=O)[CH-]OC(=O)C(O)c1ccccc1 | 352.4
ethynyl: C#CC(O)C(=O)OCC(C)=O | C#CC(O)C(=O)O[CH-]C(C)=O | 353.1